Enthalpies of isomers, computed (isolated molecules, 298.15 K)

C7H12N2O3S (±1 kJ/mol)

isomer: enthalpy above the lowest of these (kJ/mol)
- CN(C)[C@@H]1C(=O)NC(=O)[C@H]1[S@](C)=O: 0.0
- CN(C)[C@@H]1C(=O)NC(=O)[C@H]1[S@@](C)=O: 2.1
- CN(C)[C@@H]1C(=O)NC(=O)[C@@H]1[S@@](C)=O: 14.8
- CN(C)[C@@H]1C(=O)NC(=O)[C@@H]1[S@](C)=O: 15.8

C11H13NO3 (±3 kJ/mol)

- COC(=O)c1cccc(CCC(N)=O)c1: 0.0
- C=CCCOC(=O)OCc1ccncc1: 154.7
- CN(CC=O)C(=O)COc1ccccc1: 165.5
- O=[N+]([O-])[C@@H]1CCC[C@@H](c2ccccc2)O1: 351.6
- O=[N+]([O-])c1ccc([C@@H]2C[C@H]2CCO)cc1: 435.4

C15H29NO4S2 (±1.3 kJ/mol)

- CC(C)(C)[C@@]12C[C@@H](S(N)(=O)=O)CC[C@@H]1CCC[C@H]2S(C)(=O)=O: 0.0
- CC(C)(C)[C@@]12C[C@@H](S(N)(=O)=O)CC[C@@H]1CCC[C@@H]2S(C)(=O)=O: 24.5
- CC(C)(C)[C@@]12C[C@@H](S(N)(=O)=O)CC[C@H]1CCC[C@@H]2S(C)(=O)=O: 31.6
- CC(C)(C)[C@@]12C[C@@H](S(N)(=O)=O)CC[C@H]1CCC[C@H]2S(C)(=O)=O: 43.4

C14H11N3O (±3 kJ/mol)

- NC(=O)c1nc2ccc(-c3ccccc3)cc2[nH]1: 0.0
- NC(=O)c1ccc2nc(-c3ccccc3)[nH]c2c1: 9.3
- N#Cc1ccc(NC(=O)Nc2ccccc2)cc1: 82.2
- CC(=O)Nc1cccnc1-c1ccc(C#N)cc1: 105.9
- CC(=O)Cc1ccnc(-c2ccc(C#N)cc2)n1: 136.2
- CC(=O)Cc1nccc(-c2ccc(C#N)cc2)n1: 142.7
- Nc1ccc(-c2ccnc(-c3ccco3)n2)cc1: 167.0
- c1ccc(Oc2cc(-c3ccncc3)n[nH]2)cc1: 231.4